**Bond lengths and angles, computed (isolated molecules, atoms numbered as in the SMILES, hydrogens last)**

COCc1cccc(CB(O)O)c1

| bond | length (Å) |
| --- | --- |
| C1-O2 | 1.412 |
| O2-C3 | 1.412 |
| C3-C4 | 1.509 |
| C4:C5 | 1.390 |
| C5:C6 | 1.392 |
| C6:C7 | 1.389 |
| C7:C8 | 1.400 |
| C8-C9 | 1.502 |
| C9-B10 | 1.583 |
| B10-O11 | 1.361 |
| B10-O12 | 1.363 |
| C8:C13 | 1.393 |
| C13:C4 | 1.395 |

| angle | value (degrees) |
| --- | --- |
| C1-O2-C3 | 112.1 |
| O2-C3-C4 | 113.1 |
| C3-C4-C5 | 121.1 |
| C3-C4-C13 | 119.6 |
| C5-C4-C13 | 119.3 |
| C4-C5-C6 | 120.1 |
| C5-C6-C7 | 120.1 |
| C6-C7-C8 | 120.8 |
| C7-C8-C9 | 120.4 |
| C7-C8-C13 | 118.3 |
| C9-C8-C13 | 121.3 |
| C8-C9-B10 | 113.9 |
| C9-B10-O11 | 118.2 |
| C9-B10-O12 | 123.3 |

CNCOC(=O)c1ccc(C#Cc2cnccn2)cc1

| bond | length (Å) |
| --- | --- |
| C1-N2 | 1.454 |
| N2-C3 | 1.409 |
| C3-O4 | 1.470 |
| O4-C5 | 1.337 |
| C5=O6 | 1.211 |
| C5-C7 | 1.488 |
| C7:C8 | 1.394 |
| C8:C9 | 1.385 |
| C9:C10 | 1.400 |
| C10-C11 | 1.426 |
| C11#C12 | 1.210 |
| C12-C13 | 1.428 |
| C13:C14 | 1.401 |
| C14:N15 | 1.329 |
| N15:C16 | 1.334 |
| C16:C17 | 1.391 |
| C17:N18 | 1.331 |
| C10:C19 | 1.400 |
| C19:C20 | 1.386 |
| C20:C7 | 1.395 |
| N18:C13 | 1.341 |

| angle | value (degrees) |
| --- | --- |
| C1-N2-C3 | 115.2 |
| N2-C3-O4 | 115.0 |
| C3-O4-C5 | 114.5 |
| O4-C5-O6 | 123.7 |
| O4-C5-C7 | 112.8 |
| O6-C5-C7 | 123.5 |
| C5-C7-C8 | 118.0 |
| C5-C7-C20 | 122.0 |
| C8-C7-C20 | 120.0 |
| C7-C8-C9 | 120.2 |
| C8-C9-C10 | 120.1 |
| C9-C10-C11 | 120.4 |
| C9-C10-C19 | 119.6 |
| C11-C10-C19 | 120.0 |

CONCNc1cc(/C=N/O)ncc1OC(F)(F)F

| bond | length (Å) |
| --- | --- |
| C1-O2 | 1.417 |
| O2-N3 | 1.433 |
| N3-C4 | 1.450 |
| C4-N5 | 1.445 |
| N5-C6 | 1.368 |
| C6:C7 | 1.395 |
| C7:C8 | 1.393 |
| C8-C9 | 1.469 |
| C9=N10 | 1.276 |
| N10-O11 | 1.394 |
| C8:N12 | 1.338 |
| N12:C13 | 1.336 |
| C13:C14 | 1.378 |
| C14-O15 | 1.399 |
| O15-C16 | 1.353 |
| C16-F17 | 1.319 |
| C16-F18 | 1.331 |
| C16-F19 | 1.331 |
| C14:C6 | 1.404 |

| angle | value (degrees) |
| --- | --- |
| C1-O2-N3 | 108.0 |
| O2-N3-C4 | 106.5 |
| N3-C4-N5 | 116.3 |
| C4-N5-C6 | 121.2 |
| N5-C6-C7 | 124.3 |
| N5-C6-C14 | 120.2 |
| C7-C6-C14 | 115.5 |
| C6-C7-C8 | 119.4 |
| C7-C8-C9 | 121.3 |
| C7-C8-N12 | 124.3 |
| C9-C8-N12 | 114.4 |
| C8-C9-N10 | 120.2 |
| C9-N10-O11 | 110.6 |
| C8-N12-C13 | 116.5 |

CONCNc1cc(/C=N\O)ncc1OC(F)(F)F

| bond | length (Å) |
| --- | --- |
| C1-O2 | 1.417 |
| O2-N3 | 1.432 |
| N3-C4 | 1.449 |
| C4-N5 | 1.447 |
| N5-C6 | 1.368 |
| C6:C7 | 1.400 |
| C7:C8 | 1.393 |
| C8-C9 | 1.473 |
| C9=N10 | 1.280 |
| N10-O11 | 1.399 |
| C8:N12 | 1.346 |
| N12:C13 | 1.330 |
| C13:C14 | 1.381 |
| C14-O15 | 1.398 |
| O15-C16 | 1.353 |
| C16-F17 | 1.319 |
| C16-F18 | 1.330 |
| C16-F19 | 1.332 |
| C14:C6 | 1.399 |

| angle | value (degrees) |
| --- | --- |
| C1-O2-N3 | 108.1 |
| O2-N3-C4 | 106.4 |
| N3-C4-N5 | 116.3 |
| C4-N5-C6 | 121.4 |
| N5-C6-C7 | 123.4 |
| N5-C6-C14 | 120.8 |
| C7-C6-C14 | 115.8 |
| C6-C7-C8 | 119.6 |
| C7-C8-C9 | 124.8 |
| C7-C8-N12 | 123.5 |
| C9-C8-N12 | 111.8 |
| C8-C9-N10 | 132.7 |
| C9-N10-O11 | 113.8 |
| C8-N12-C13 | 117.0 |

C=C[C@H](F)[S@](C)=O

| bond | length (Å) |
| --- | --- |
| C1=C2 | 1.331 |
| C2-C3 | 1.483 |
| C3-F4 | 1.375 |
| C3-S5 | 1.852 |
| S5-C6 | 1.792 |
| S5=O7 | 1.482 |

| angle | value (degrees) |
| --- | --- |
| C1-C2-C3 | 123.6 |
| C2-C3-F4 | 112.6 |
| C2-C3-S5 | 112.2 |
| F4-C3-S5 | 107.4 |
| C3-S5-C6 | 96.7 |
| C3-S5-O7 | 104.8 |
| C6-S5-O7 | 107.8 |

C=C[C@H](F)[S@@](C)=O

| bond | length (Å) |
| --- | --- |
| C1=C2 | 1.330 |
| C2-C3 | 1.485 |
| C3-F4 | 1.375 |
| C3-S5 | 1.842 |
| S5-C6 | 1.793 |
| S5=O7 | 1.483 |

| angle | value (degrees) |
| --- | --- |
| C1-C2-C3 | 123.5 |
| C2-C3-F4 | 112.3 |
| C2-C3-S5 | 109.0 |
| F4-C3-S5 | 108.2 |
| C3-S5-C6 | 95.5 |
| C3-S5-O7 | 104.1 |
| C6-S5-O7 | 107.1 |